Enthalpies of homolysis (computed, isolated molecules, 298.15 K, from a machine-learned potential, ±0.5 kcal/mol)

CC(=O)OCOCO:

| bond | radicals formed | enthalpy of homolysis (kcal/mol) |
| --- | --- | --- |
| C-C | methyl radical, [CH3] + O=[C]OCOCO | 95.6 |
| C-O | acetyl radical, C[C]=O + [O]COCO | 98.6 |
| C-O | CC([O])=O + [CH2]OCO | 92.0 |
| C-O | [CH2]OC(C)=O + [O]CO | 89.8 |
| C-O | CC(=O)OC[O] + [CH2]O | 90.2 |
| C-O | [CH2]OCOC(C)=O + hydroxyl radical, [OH] | 100.8 |
| C-H | [CH2]C(=O)OCOCO + hydrogen atom, [H] | 98.6 |
| C-H | CC(=O)O[CH]OCO + hydrogen atom, [H] | 101.9 |
| C-H | CC(=O)OCO[CH]O + hydrogen atom, [H] | 96.5 |
| O-H | CC(=O)OCOC[O] + hydrogen atom, [H] | 107.4 |

C#CCC(C)C[N+](=O)[O-]:

| bond | radicals formed | enthalpy of homolysis (kcal/mol) |
| --- | --- | --- |
| C-C | [C]#C + [CH2]C(C)C[N+](=O)[O-] | 125.6 |
| C-C | C#C[CH2] + C[CH]C[N+](=O)[O-] | 77.7 |
| C-C | C#CC[CH]C[N+](=O)[O-] + methyl radical, [CH3] | 89.9 |
| C-C | C#CC[CH]C + [CH2][N+](=O)[O-] | 90.6 |
| C-H | [C]#CCC(C)C[N+](=O)[O-] + hydrogen atom, [H] | 133.5 |
| C-H | C#C[CH]C(C)C[N+](=O)[O-] + hydrogen atom, [H] | 89.8 |
| C-H | C#CC[C](C)C[N+](=O)[O-] + hydrogen atom, [H] | 97.6 |
| C-H | C#CCC([CH2])C[N+](=O)[O-] + hydrogen atom, [H] | 102.4 |
| C-H | C#CCC(C)[CH][N+](=O)[O-] + hydrogen atom, [H] | 97.2 |
| C-N | C#CCC([CH2])C + O=[N+][O-] | 62.3 |

FC(F)(F)c1ccc(-c2ccccc2)s1:

| bond | radicals formed | enthalpy of homolysis (kcal/mol) |
| --- | --- | --- |
| C-F | fluorine atom, [F] + F[C](F)c1ccc(-c2ccccc2)s1 | 115.6 |
| C-C | F[C](F)F + [c]1ccc(-c2ccccc2)s1 | 113.4 |
| C-C | FC(F)(F)c1cc[c]s1 + phenyl radical, [c]1ccccc1 | 123.8 |
| C-H | FC(F)(F)c1[c]cc(-c2ccccc2)s1 + hydrogen atom, [H] | 116.9 |
| C-H | FC(F)(F)c1c[c]c(-c2ccccc2)s1 + hydrogen atom, [H] | 115.8 |
| C-H | FC(F)(F)c1ccc(-c2[c]cccc2)s1 + hydrogen atom, [H] | 112.8 |
| C-H | FC(F)(F)c1ccc(-c2c[c]ccc2)s1 + hydrogen atom, [H] | 112.9 |
| C-H | FC(F)(F)c1ccc(-c2cc[c]cc2)s1 + hydrogen atom, [H] | 113.2 |